## Calculated proton affinity by substituent (isolated molecules, 298.15 K, ±2 kJ/mol)

substituent	molecule	product	proton affinity (kJ/mol)
cyano	COc1ccnc(C#N)n1	COc1ccnc(C#N)[nH+]1	843
methylsulfonyl	COc1ccnc(S(C)(=O)=O)n1	COc1ccnc(S(C)(=O)=O)[nH+]1	881
bromo	COc1ccnc(Br)n1	COc1ccnc(Br)[nH+]1	881
formyl	COc1ccnc(C=O)n1	COc1ccnc(C=O)[nH+]1	895
H	COc1ccncn1	COc1ccnc[nH+]1	896
ethynyl	C#Cc1nccc(OC)n1	C#Cc1nccc(OC)[nH+]1	901
acetyl	COc1ccnc(C(C)=O)n1	COc1ccnc(C(C)=O)[nH+]1	917
ethyl	CCc1nccc(OC)n1	CCc1nccc(OC)[nH+]1	921
hydroxymethyl	COc1ccnc(CO)n1	COc1ccnc(CO)[nH+]1	922
methoxy	COc1ccnc(OC)n1	COc1ccnc(OC)[nH+]1	922
benzyl	COc1ccnc(Cc2ccccc2)n1	COc1ccnc(Cc2ccccc2)[nH+]1	939
dimethylamino	COc1ccnc(N(C)C)n1	COc1ccnc(N(C)C)[nH+]1	948